Electron affinities of radicals (calculated, isolated molecules, 298.15 K, from a machine-learned potential, ±2 kJ/mol):

radical: anion; electron affinity (kJ/mol)
[CH2]S(=O)c1cccc2ccccc12: [CH2-]S(=O)c1cccc2ccccc12; 194.7
[NH]C(=O)c1cccc2ccccc12: [NH-]C(=O)c1cccc2ccccc12; 298.5
[NH]Cc1cccc2ccccc12: [NH-]Cc1cccc2ccccc12; 108.8